Enthalpies of isomers, calculated (gas phase, 298.15 K)

**C10H13NO3 (±0.6 kcal/mol)**

isomer	enthalpy above the lowest of these (kcal/mol)
C#CCCC(=O)O[C@@H](C=C)NC(C)=O	36.6
COC(=O)C[C@@H](N)Oc1ccccc1	0.0

**C12H24N2 (±0.2 kcal/mol)**

isomer	enthalpy above the lowest of these (kcal/mol)
CC(C)(C)[C@@H]1C[C@@H](N)C[C@H]2CCN[C@H]21	2.1
CC(C)(C)[C@@H]1C[C@@H](N)C[C@@H]2CCN[C@H]21	0.9
CC(C)(C)[C@@H]1C[C@@H](N)C[C@@H]2CCN[C@@H]21	0.7
CC(C)(C)[C@@H]1C[C@H](N)C[C@@H]2CCN[C@@H]21	0.0

**C6H11NS (±0.18 kcal/mol)**

isomer	enthalpy above the lowest of these (kcal/mol)
S[C@@H]1CCN[C@@H]2C[C@@H]12	31.1
S[C@@H]1CCN[C@H]2C[C@H]12	30.7
S[C@@H]1CCN[C@H]2C[C@@H]12	2.5
S[C@@H]1CCN[C@@H]2C[C@H]12	0.0

**C10H15NS (±0.5 kcal/mol)**

isomer	enthalpy above the lowest of these (kcal/mol)
CN(C)c1ccc(C2CCC2)s1	33.6
CN(C)CCc1cccc(S)c1	12.3
CSCc1cccc(N(C)C)c1	11.0
CN(C)c1cccc(CCS)c1	9.1
CCc1cccc(NCSC)c1	3.8
NCCSCCc1ccccc1	3.4
CSc1cccc(CCCN)c1	3.4
CCCNc1cccc(SC)c1	3.4
CSCCc1cccc(CN)c1	3.0
CSc1ncccc1C(C)(C)C	1.4
CC(C)CNc1cccc(S)c1	0.3
CC(C)c1cccc(NCS)c1	0.0

**C7H9N3 (±0.5 kcal/mol)**

isomer	enthalpy above the lowest of these (kcal/mol)
C#Cc1c[nH]c(N(C)C)n1	48.7
c1nncc2c1CCCN2	22.7
C=Cc1cnc(CN)nc1	18.6
Nc1ncc(C2CC2)cn1	13.6
c1cnc2c(n1)CCCN2	0.0

**C9H8FNO (±0.5 kcal/mol)**

isomer	enthalpy above the lowest of these (kcal/mol)
Nc1ccc(CC(F)=C=O)cc1	35.2
O=CN1C[C@@H]1c1ccc(F)cc1	28.6
O=C[C@@H](F)/C=C/c1ccncc1	27.8
O=C/C=N/Cc1ccc(F)cc1	25.6
N#C[C@@H](F)COc1ccccc1	24.9
COc1c[nH]c2cc(F)ccc12	14.2
COc1cccc2cc(F)[nH]c12	12.7
C=Cc1ccc(C(C)=O)nc1F	10.2
O=C1NC[C@@H]1c1ccc(F)cc1	10.0
NCc1cc2ccc(F)cc2o1	9.4
OCc1cccc2cc(F)[nH]c12	3.7
N#Cc1ccc(C[C@@H](O)F)cc1	0.0

**C10H9NOS (±0.2 kcal/mol)**

isomer	enthalpy above the lowest of these (kcal/mol)
CS[C@@H]1O[C@@H]1c1ccc(C#N)cc1	0.7
CS[C@@H]1O[C@H]1c1ccc(C#N)cc1	0.0

**C11H21ClO2S (±0.2 kcal/mol)**

isomer	enthalpy above the lowest of these (kcal/mol)
CC(C)O[C@@]1(Cl)CCC[C@H](OCCS)C1	3.6
CC(C)O[C@@]1(Cl)CCC[C@@H](OCCS)C1	0.0